## Bonds broken and formed (computed, isolated molecules, 298.15 K, bond dissociation enthalpies in kJ/mol, ±2 kJ/mol)

COc1ccc(F)cc1 + Cl (hydrogen chloride) → COc1ccc(Cl)cc1 + F (hydrogen fluoride); broken C-F in COc1ccc(F)cc1 529.1, Cl-H in Cl (hydrogen chloride) 431.1; formed C-Cl in COc1ccc(Cl)cc1 408.1, F-H in F (hydrogen fluoride) 570.3; ΔH 960.2 - 978.4 = -18.2 kJ/mol